Electron affinities of radicals, calculated (isolated molecules, 298.15 K, ±0.5 kcal/mol)

| radical | anion | electron affinity (kcal/mol) |
| --- | --- | --- |
| C=CC([O])(C#N)CBr | C=CC([O-])(C#N)CBr | 80.7 |
| C=CC([O])(C#N)CF | C=CC([O-])(C#N)CF | 77.4 |
| C=CCC(C)([O])C#N | C=CCC(C)([O-])C#N | 68.2 |
| CC#CC(O)(C#N)C[S] | CC#CC(O)(C#N)C[S-] | 69.1 |
| [CH2]C(=O)NC(C)(O)C#N | [CH2-]C(=O)NC(C)(O)C#N | 56.6 |
| CC(=O)NC(C)([O])C#N | CC(=O)NC(C)([O-])C#N | 83.4 |
| CC(C)C(C)([O])C#N | CC(C)C(C)([O-])C#N | 66.0 |
| CC([O])(C#N)B(O)O | CC([O-])(C#N)B(O)O | 72.7 |
| CC(O)(C#N)B([O])O | CC(O)(C#N)B([O-])O | 92.2 |